# Bond dissociation enthalpies (computed, isolated molecules, 298.15 K, from a machine-learned potential, ±0.6 kcal/mol)

## CC(=O)Oc1ccc(S(C)(=O)=O)cc1C=O

bond: radicals formed | bond dissociation enthalpy (kcal/mol)
C-C: methyl radical, [CH3] + CS(=O)(=O)c1ccc(O[C]=O)c(C=O)c1 | 96.2
C-O: acetyl radical, C[C]=O + CS(=O)(=O)c1ccc([O])c(C=O)c1 | 79.5
C-O: CC([O])=O + CS(=O)(=O)c1cc[c]c(C=O)c1 | 101.0
C-S: CC(=O)Oc1cc[c]cc1C=O + C[S](=O)=O | 83.2
C-S: CC(=O)Oc1ccc([S](=O)=O)cc1C=O + methyl radical, [CH3] | 72.4
C-C: CC(=O)Oc1[c]cc(S(C)(=O)=O)cc1 + formyl radical, [CH]=O | 98.7
C-H: [CH2]C(=O)Oc1ccc(S(C)(=O)=O)cc1C=O + hydrogen atom, [H] | 99.3
C-H: CC(=O)Oc1[c]cc(S(C)(=O)=O)cc1C=O + hydrogen atom, [H] | 115.5
C-H: CC(=O)Oc1c[c]c(S(C)(=O)=O)cc1C=O + hydrogen atom, [H] | 114.7
C-H: [CH2]S(=O)(=O)c1ccc(OC(C)=O)c(C=O)c1 + hydrogen atom, [H] | 104.4
C-H: CC(=O)Oc1ccc(S(C)(=O)=O)[c]c1C=O + hydrogen atom, [H] | 115.1
C-H: CC(=O)Oc1ccc(S(C)(=O)=O)cc1[C]=O + hydrogen atom, [H] | 91.3

## CC(=O)Oc1ccc(S)cc1C(C)(C)C

C-C: methyl radical, [CH3] + CC(C)(C)c1cc(S)ccc1O[C]=O | 93.2
C-O: acetyl radical, C[C]=O + CC(C)(C)c1cc(S)ccc1[O] | 70.3
C-O: CC([O])=O + CC(C)(C)c1[c]ccc(S)c1 | 97.5
C-S: CC(=O)Oc1cc[c]cc1C(C)(C)C + sulfanyl radical, [SH] | 87.8
C-C: CC(=O)Oc1[c]cc(S)cc1 + tert-butyl radical, C[C](C)C | 98.2
C-C: C[C](C)c1cc(S)ccc1OC(C)=O + methyl radical, [CH3] | 76.6
C-H: [CH2]C(=O)Oc1ccc(S)cc1C(C)(C)C + hydrogen atom, [H] | 98.5
C-H: CC(=O)Oc1[c]cc(S)cc1C(C)(C)C + hydrogen atom, [H] | 113.7
C-H: CC(=O)Oc1c[c]c(S)cc1C(C)(C)C + hydrogen atom, [H] | 113.4
S-H: CC(=O)Oc1ccc([S])cc1C(C)(C)C + hydrogen atom, [H] | 79.4
C-H: CC(=O)Oc1ccc(S)[c]c1C(C)(C)C + hydrogen atom, [H] | 110.9
C-H: [CH2]C(C)(C)c1cc(S)ccc1OC(C)=O + hydrogen atom, [H] | 100.8